# Tautomers, computed (isolated molecules, 298.15 K, ±0.02 eV)

| tautomer A | tautomer B | ΔH (A to B) (eV) | ΔG (A to B) (eV) | B at equilibrium (%) |
| --- | --- | --- | --- | --- |
| CN(C=[N+]([O-])O)C(O)=CC(=O)O | CN(C[N+](=O)[O-])C(=O)CC(=O)O | -0.769 | -0.797 | >99 |
| CN(C=[N+]([O-])O)C(=O)CC(=O)O | CN(C[N+](=O)[O-])C(=O)CC(=O)O | -0.600 | -0.572 | >99 |
| CN(C=[N+]([O-])O)C(=O)C=C(O)O | CN(C[N+](=O)[O-])C(=O)CC(=O)O | -0.864 | -0.886 | >99 |
| CN(C[N+](=O)[O-])C(=O)C=C(O)O | CN(C[N+](=O)[O-])C(=O)CC(=O)O | -0.257 | -0.292 | >99 |
| CN(C=[N+]([O-])O)C(=O)CC(C)(C)C | CN(C[N+](=O)[O-])C(=O)CC(C)(C)C | -0.596 | -0.577 | >99 |
| CN(C=[N+]([O-])O)C(O)=CC(C)(C)C | CN(C[N+](=O)[O-])C(=O)CC(C)(C)C | -1.586 | -1.600 | >99 |
| CN(C[N+](=O)[O-])C(O)=CC(C)(C)C | CN(C[N+](=O)[O-])C(=O)CC(C)(C)C | -1.053 | -1.054 | >99 |
| CN(C=[N+]([O-])O)C(=O)C=C(N)O | CN(C[N+](=O)[O-])C(=O)CC(N)=O | -0.849 | -0.879 | >99 |
| CN(C=[N+]([O-])O)C(O)=CC(=N)O | CN(C[N+](=O)[O-])C(=O)CC(N)=O | -1.487 | -1.527 | >99 |
| CN(C[N+](=O)[O-])C(O)=CC(=N)O | CN(C[N+](=O)[O-])C(=O)CC(N)=O | -0.882 | -0.933 | >99 |
| CN(C[N+](=O)[O-])C(O)=CC(N)=O | CN(C[N+](=O)[O-])C(=O)CC(N)=O | -0.251 | -0.286 | >99 |
| CN(C=[N+]([O-])O)C(O)=CC=O | CN(C[N+](=O)[O-])C(=O)CC=O | -0.656 | -0.680 | >99 |
| CN(C=[N+]([O-])O)C(=O)CC=O | CN(C[N+](=O)[O-])C(=O)CC=O | -0.595 | -0.575 | >99 |
| CN(C[N+](=O)[O-])C(O)=CC=O | CN(C[N+](=O)[O-])C(=O)CC=O | -0.034 | -0.092 | 97 |
| CN(C[N+](=O)[O-])C(=O)C=CO | CN(C[N+](=O)[O-])C(=O)CC=O | 0.176 | 0.130 | <1 |
| CN(C[N+](=O)[O-])C(O)=CCN | CN(C[N+](=O)[O-])C(=O)CCN | -0.731 | -0.760 | >99 |
| CN(C=[N+]([O-])O)C(O)=CCN | CN(C[N+](=O)[O-])C(=O)CCN | -1.373 | -1.384 | >99 |
| CN(C=[N+]([O-])O)C(=O)CCN | CN(C[N+](=O)[O-])C(=O)CCN | -0.626 | -0.598 | >99 |
| CN(C=[N+]([O-])O)C(=O)CCO | CN(C[N+](=O)[O-])C(=O)CCO | -0.626 | -0.610 | >99 |
| CN(C[N+](=O)[O-])C(O)=CCO | CN(C[N+](=O)[O-])C(=O)CCO | -0.869 | -0.883 | >99 |
| CN(C=[N+]([O-])O)C(O)=CCO | CN(C[N+](=O)[O-])C(=O)CCO | -1.573 | -1.555 | >99 |